Computed enthalpies of homolysis (isolated molecules, 298.15 K, ±0.5 kcal/mol):

C=CC(C)CC[N+](=O)[O-]:

bond: radicals formed | enthalpy of homolysis (kcal/mol)
C-N: [CH2]CC(C)C=C + O=[N+][O-] | 62.8
C-C: C=C[CH]C + [CH2]C[N+](=O)[O-] | 76.0
C-C: C=C[CH]CC[N+](=O)[O-] + [CH3] (methyl radical) | 76.3
C-H: C=C[C](C)CC[N+](=O)[O-] + [H] (hydrogen atom) | 84.1
C-C: [CH2]C(C)C=C + [CH2][N+](=O)[O-] | 92.1
C-H: C=CC(C)C[CH][N+](=O)[O-] + [H] (hydrogen atom) | 97.1
C-H: C=CC(C)[CH]C[N+](=O)[O-] + [H] (hydrogen atom) | 100.0
C-C: [CH]=C (vinyl radical) + C[CH]CC[N+](=O)[O-] | 100.0
C-H: [CH2]C(C=C)CC[N+](=O)[O-] + [H] (hydrogen atom) | 102.2
C-H: C=[C]C(C)CC[N+](=O)[O-] + [H] (hydrogen atom) | 108.1
C-H: [CH]=CC(C)CC[N+](=O)[O-] + [H] (hydrogen atom) | 111.6

FC(F)(F)c1ncccc1C1CC1:

C-H: FC(F)(F)c1ncccc1[C]1CC1 + [H] (hydrogen atom) | 96.8
C-C: F[C](F)F + [c]1ncccc1C1CC1 | 100.7
C-H: FC(F)(F)c1ncccc1C1[CH]C1 + [H] (hydrogen atom) | 108.1
C-H: FC(F)(F)c1n[c]ccc1C1CC1 + [H] (hydrogen atom) | 108.3
C-H: FC(F)(F)c1ncc[c]c1C1CC1 + [H] (hydrogen atom) | 111.4
C-C: FC(F)(F)c1[c]cccn1 + [CH]1CC1 | 112.2
C-H: FC(F)(F)c1nc[c]cc1C1CC1 + [H] (hydrogen atom) | 113.4
C-F: [F] (fluorine atom) + F[C](F)c1ncccc1C1CC1 | 118.9